Calculated isomers of C16H24N2O2 (gas phase, 298.15 K, machine-learned potential, ±0.9 kcal/mol):

isomer	ΔH relative to the lowest isomer listed (kcal/mol)
CC(C)OCC[C@]1(N)Cc2cccc(C(N)=O)c2[C@H]1C	0.0
CC[C@]1(C(=O)Nc2cccnc2)CCCC[C@@H]1CCO	6.6
O=C(Nc1ccc[nH]1)[C@]12CCCC[C@H]1CCCCOC2	14.9
CC(=O)N[C@H]1CCC[C@H]2C[C@@]2(CCCc2ncco2)C1	26.0
CO[C@]12CCCC[C@@H]1NCN([C@@H](O)c1ccccc1)C2	26.3
CC(=O)CN(C)[C@H]1CC[C@@H](Oc2ccc(CN)cc2)C1	36.1
O[C@H](c1cccc(OCC2CCC2)n1)C1CCNCC1	39.1
C[C@H]([C@H]1CCCC[C@@H](O)C1)[C@H]1CCOc2nnccc21	45.3